Enthalpies of homolysis (calculated, gas phase, 298.15 K, some bonds left out, ±0.5 kcal/mol):

COCC1OC1OC

{"bond": "C-O", "radicals_formed": "[CH3] + COC1OC1C[O]", "enthalpy_of_homolysis_kcal_per_mol": 83.7}
{"bond": "C-O", "radicals_formed": "C[O] + [CH2]C1OC1OC", "enthalpy_of_homolysis_kcal_per_mol": 82.1}
{"bond": "C-C", "radicals_formed": "[CH2]OC + COC1[CH]O1", "enthalpy_of_homolysis_kcal_per_mol": 91.3}
{"bond": "C-O", "radicals_formed": "COCC1[CH]O1 + C[O]", "enthalpy_of_homolysis_kcal_per_mol": 95.7}
{"bond": "C-H", "radicals_formed": "[CH2]OCC1OC1OC + [H]", "enthalpy_of_homolysis_kcal_per_mol": 96.0}
{"bond": "C-H", "radicals_formed": "CO[CH]C1OC1OC + [H]", "enthalpy_of_homolysis_kcal_per_mol": 92.1}
{"bond": "C-H", "radicals_formed": "COC[C]1OC1OC + [H]", "enthalpy_of_homolysis_kcal_per_mol": 102.2}
{"bond": "C-H", "radicals_formed": "COCC1O[C]1OC + [H]", "enthalpy_of_homolysis_kcal_per_mol": 101.9}
{"bond": "C-H", "radicals_formed": "[CH2]OC1OC1COC + [H]", "enthalpy_of_homolysis_kcal_per_mol": 98.1}

COCC1OC1Oc1ccccc1

{"bond": "C-O", "radicals_formed": "[CH3] + [O]CC1OC1Oc1ccccc1", "enthalpy_of_homolysis_kcal_per_mol": 83.9}
{"bond": "C-O", "radicals_formed": "C[O] + [CH2]C1OC1Oc1ccccc1", "enthalpy_of_homolysis_kcal_per_mol": 82.2}
{"bond": "C-C", "radicals_formed": "[CH2]OC + [CH]1OC1Oc1ccccc1", "enthalpy_of_homolysis_kcal_per_mol": 91.8}
{"bond": "C-O", "radicals_formed": "COCC1[CH]O1 + [O]c1ccccc1", "enthalpy_of_homolysis_kcal_per_mol": 76.3}
{"bond": "C-H", "radicals_formed": "[CH2]OCC1OC1Oc1ccccc1 + [H]", "enthalpy_of_homolysis_kcal_per_mol": 96.2}
{"bond": "C-H", "radicals_formed": "CO[CH]C1OC1Oc1ccccc1 + [H]", "enthalpy_of_homolysis_kcal_per_mol": 92.1}
{"bond": "C-H", "radicals_formed": "COC[C]1OC1Oc1ccccc1 + [H]", "enthalpy_of_homolysis_kcal_per_mol": 102.7}
{"bond": "C-H", "radicals_formed": "COCC1O[C]1Oc1ccccc1 + [H]", "enthalpy_of_homolysis_kcal_per_mol": 103.3}
{"bond": "C-H", "radicals_formed": "COCC1OC1Oc1[c]cccc1 + [H]", "enthalpy_of_homolysis_kcal_per_mol": 113.9}
{"bond": "C-H", "radicals_formed": "COCC1OC1Oc1c[c]ccc1 + [H]", "enthalpy_of_homolysis_kcal_per_mol": 112.7}
{"bond": "C-H", "radicals_formed": "COCC1OC1Oc1cc[c]cc1 + [H]", "enthalpy_of_homolysis_kcal_per_mol": 113.6}

COCC1OC1S(C)=O

{"bond": "C-O", "radicals_formed": "[CH3] + CS(=O)C1OC1C[O]", "enthalpy_of_homolysis_kcal_per_mol": 85.1}
{"bond": "C-O", "radicals_formed": "C[O] + [CH2]C1OC1S(C)=O", "enthalpy_of_homolysis_kcal_per_mol": 82.2}
{"bond": "C-C", "radicals_formed": "[CH2]OC + CS(=O)C1[CH]O1", "enthalpy_of_homolysis_kcal_per_mol": 94.2}
{"bond": "C-S", "radicals_formed": "COCC1[CH]O1 + C[S]=O", "enthalpy_of_homolysis_kcal_per_mol": 57.1}
{"bond": "C-S", "radicals_formed": "COCC1OC1[S]=O + [CH3]", "enthalpy_of_homolysis_kcal_per_mol": 56.4}
{"bond": "C-H", "radicals_formed": "[CH2]OCC1OC1S(C)=O + [H]", "enthalpy_of_homolysis_kcal_per_mol": 97.6}
{"bond": "C-H", "radicals_formed": "CO[CH]C1OC1S(C)=O + [H]", "enthalpy_of_homolysis_kcal_per_mol": 92.5}
{"bond": "C-H", "radicals_formed": "COC[C]1OC1S(C)=O + [H]", "enthalpy_of_homolysis_kcal_per_mol": 105.0}
{"bond": "C-H", "radicals_formed": "COCC1O[C]1S(C)=O + [H]", "enthalpy_of_homolysis_kcal_per_mol": 101.1}
{"bond": "C-H", "radicals_formed": "[CH2]S(=O)C1OC1COC + [H]", "enthalpy_of_homolysis_kcal_per_mol": 102.6}

COCC1OC1c1ccc(OC)cc1

{"bond": "C-O", "radicals_formed": "[CH3] + COc1ccc(C2OC2C[O])cc1", "enthalpy_of_homolysis_kcal_per_mol": 84.1}
{"bond": "C-O", "radicals_formed": "C[O] + [CH2]C1OC1c1ccc(OC)cc1", "enthalpy_of_homolysis_kcal_per_mol": 82.1}
{"bond": "C-C", "radicals_formed": "[CH2]OC + COc1ccc(C2[CH]O2)cc1", "enthalpy_of_homolysis_kcal_per_mol": 91.8}
{"bond": "C-C", "radicals_formed": "COCC1[CH]O1 + COc1cc[c]cc1", "enthalpy_of_homolysis_kcal_per_mol": 110.5}
{"bond": "C-O", "radicals_formed": "COCC1OC1c1cc[c]cc1 + C[O]", "enthalpy_of_homolysis_kcal_per_mol": 102.0}
{"bond": "C-O", "radicals_formed": "COCC1OC1c1ccc([O])cc1 + [CH3]", "enthalpy_of_homolysis_kcal_per_mol": 64.2}
{"bond": "C-H", "radicals_formed": "[CH2]OCC1OC1c1ccc(OC)cc1 + [H]", "enthalpy_of_homolysis_kcal_per_mol": 96.4}
{"bond": "C-H", "radicals_formed": "CO[CH]C1OC1c1ccc(OC)cc1 + [H]", "enthalpy_of_homolysis_kcal_per_mol": 93.3}
{"bond": "C-H", "radicals_formed": "COC[C]1OC1c1ccc(OC)cc1 + [H]", "enthalpy_of_homolysis_kcal_per_mol": 102.4}
{"bond": "C-H", "radicals_formed": "COCC1O[C]1c1ccc(OC)cc1 + [H]", "enthalpy_of_homolysis_kcal_per_mol": 96.8}
{"bond": "C-H", "radicals_formed": "COCC1OC1c1[c]cc(OC)cc1 + [H]", "enthalpy_of_homolysis_kcal_per_mol": 112.8}
{"bond": "C-H", "radicals_formed": "COCC1OC1c1c[c]c(OC)cc1 + [H]", "enthalpy_of_homolysis_kcal_per_mol": 113.4}
{"bond": "C-H", "radicals_formed": "[CH2]Oc1ccc(C2OC2COC)cc1 + [H]", "enthalpy_of_homolysis_kcal_per_mol": 98.5}